# Reaction energies, computed (isolated molecules, 298.15 K, machine-learned potential, ±3 kJ/mol)

reaction: type | ΔH (kJ/mol) | ΔG (kJ/mol)
CC(=O)NC(O)(CS)OCCl + hydrogen chloride, Cl -> COC(O)(CS)NC(C)=O + chlorine, ClCl: reverse of the chlorination of a saturated carbon | 121 | 121
COC(=CS)NC(C)=O + water, O -> COC(O)(CS)NC(C)=O: reverse of the loss of water | -98 | -46